Computed proton affinities (isolated molecules, 298.15 K, ±0.6 kcal/mol)

**O=C(O)c1nc(Cc2ccccc2)cs1**

ion formed: atom, proton affinity (kcal/mol)
O=C(O)c1[nH+]c(Cc2ccccc2)cs1: N, 220.5
OC(=[OH+])c1nc(Cc2ccccc2)cs1: O, 201.2
O=C([OH2+])c1nc(Cc2ccccc2)cs1: O, 182.5

**N#CCC1CC1C=COC(F)(F)F**

[NH+]#CCC1CC1C=COC(F)(F)F: N, 195.0

**C=CC=C(B(O)O)C(=O)C(F)F**

C=CC=C(B(O)O)C(=[OH+])C(F)F: O, 198.1

**CC(=O)OCOC(C)=S**

CC(=O)OCOC(C)=[SH+]: S, 203.3
CC(=[OH+])OCOC(C)=S: O, 195.9
CC(=O)[OH+]COC(C)=S: O, 183.7

**ClC1CCN(Cc2ccccc2)C1**

ClC1CC[NH+](Cc2ccccc2)C1: N, 231.5